Relaxed molecules: computed positions (Å); atoms in the order of the SMILES, hydrogens last

**COCc1ccc(NC(C)=O)cc1**

Bonds of each atom but hydrogen, with their lengths:
C1: O2 1.412, H14 1.094, H15 1.086, H16 1.092
O2: C1 1.412, C3 1.414
C3: O2 1.414, C4 1.506, H17 1.090, H18 1.097
C4: C3 1.506, C5 1.395, C13 1.388
C5: C4 1.395, C6 1.384, H19 1.082
C6: C5 1.384, C7 1.399, H20 1.083
C7: C6 1.399, N8 1.406, C12 1.393
N8: C7 1.406, C9 1.370, H21 1.004
C9: N8 1.370, C10 1.511, O11 1.214
C10: C9 1.511, H22 1.089, H23 1.084, H24 1.090
O11: C9 1.214
C12: C7 1.393, C13 1.394, H25 1.076
C13: C4 1.388, C12 1.394, H26 1.083

Angles: C1–O2–C3 112°, O2–C3–C4 113°, C3–C4–C5 120°, C3–C4–C13 122°, C5–C4–C13 118°, C4–C5–C6 121°, C5–C6–C7 121°, C6–C7–N8 117°, C6–C7–C12 119°, N8–C7–C12 124°, C7–N8–C9 129°, N8–C9–C10 114°, N8–C9–O11 124°, C10–C9–O11 122°, C7–C12–C13 119°, C4–C13–C12 122°

atom x y z
C1 -3.245 2.362 -0.638
O2 -3.686 1.434 0.331
C3 -3.290 0.113 0.018
C4 -1.802 -0.098 0.115
C5 -1.109 0.323 1.250
C6 0.258 0.131 1.351
C7 0.968 -0.493 0.319
N8 2.353 -0.651 0.504
C9 3.278 -1.179 -0.358
C10 4.697 -1.113 0.156
O11 3.005 -1.635 -1.449
C12 0.289 -0.920 -0.820
C13 -1.086 -0.710 -0.905
H14 -3.639 2.109 -1.627
H15 -3.622 3.336 -0.340
H16 -2.155 2.397 -0.695
H17 -3.812 -0.521 0.735
H18 -3.634 -0.157 -0.988
H19 -1.645 0.814 2.051
H20 0.785 0.466 2.236
H21 2.709 -0.308 1.378
H22 4.756 -1.201 1.240
H23 5.269 -1.909 -0.308
H24 5.134 -0.159 -0.138
H25 0.830 -1.396 -1.619
H26 -1.606 -1.035 -1.798

**CC(=O)Cc1ccc(OC(C)=O)s1**

Bonds of each atom but hydrogen, with their lengths:
C1: C2 1.506, H14 1.085, H15 1.091, H16 1.089
C2: C1 1.506, O3 1.210, C4 1.526
O3: C2 1.210
C4: C2 1.526, C5 1.495, H17 1.092, H18 1.088
C5: C4 1.495, C6 1.361, S13 1.728
C6: C5 1.361, C7 1.428, H19 1.081
C7: C6 1.428, C8 1.364, H20 1.074
C8: C7 1.364, O9 1.373, S13 1.725
O9: C8 1.373, C10 1.366
C10: O9 1.366, C11 1.497, O12 1.197
C11: C10 1.497, H21 1.084, H22 1.088, H23 1.087
O12: C10 1.197
S13: C5 1.728, C8 1.725

Angles: C1–C2–O3 122°, C1–C2–C4 117°, O3–C2–C4 121°, C2–C4–C5 113°, C4–C5–C6 129°, C4–C5–S13 120°, C6–C5–S13 111°, C5–C6–C7 114°, C6–C7–C8 111°, C7–C8–O9 133°, C7–C8–S13 113°, O9–C8–S13 114°, C8–O9–C10 121°, O9–C10–C11 109°, O9–C10–O12 124°, C11–C10–O12 127°, C5–S13–C8 91°

atom x y z
C1 -2.675 -1.908 1.269
C2 -1.724 -1.798 2.431
O3 -1.471 -2.736 3.152
C4 -1.088 -0.433 2.676
C5 -0.455 0.149 1.453
C6 -0.876 1.199 0.696
C7 -0.071 1.454 -0.455
C8 0.956 0.560 -0.530
O9 1.998 0.400 -1.409
C10 2.066 1.130 -2.561
C11 3.295 0.738 -3.321
O12 1.256 1.949 -2.888
S13 0.958 -0.574 0.770
H14 -3.138 -2.889 1.267
H15 -3.438 -1.131 1.331
H16 -2.136 -1.748 0.336
H17 -1.877 0.249 3.001
H18 -0.378 -0.547 3.493
H19 -1.749 1.785 0.948
H20 -0.241 2.239 -1.168
H21 3.351 1.320 -4.234
H22 4.175 0.915 -2.707
H23 3.259 -0.324 -3.551

**C#CCC(=C=O)c1ccc(C)cc1**

Bonds of each atom but hydrogen, with their lengths:
C1: C2 1.205, H14 1.061
C2: C1 1.205, C3 1.465
C3: C2 1.465, C4 1.515, H15 1.090, H16 1.091
C4: C3 1.515, C5 1.319, C7 1.471
C5: C4 1.319, O6 1.163
O6: C5 1.163
C7: C4 1.471, C8 1.394, C13 1.401
C8: C7 1.394, C9 1.394, H17 1.080
C9: C8 1.394, C10 1.389, H18 1.082
C10: C9 1.389, C11 1.502, C12 1.397
C11: C10 1.502, H19 1.089, H20 1.089, H21 1.090
C12: C10 1.397, C13 1.384, H22 1.083
C13: C7 1.401, C12 1.384, H23 1.084

Angles: C1–C2–C3 180°, C2–C3–C4 113°, C3–C4–C5 117°, C3–C4–C7 122°, C5–C4–C7 120°, C4–C5–O6 179°, C4–C7–C8 120°, C4–C7–C13 121°, C8–C7–C13 118°, C7–C8–C9 121°, C8–C9–C10 122°, C9–C10–C11 122°, C9–C10–C12 118°, C11–C10–C12 121°, C10–C12–C13 121°, C7–C13–C12 121°

atom x y z
C1 -0.013 2.574 -3.111
C2 -0.877 2.207 -2.355
C3 -1.921 1.754 -1.432
C4 -1.765 0.305 -1.019
C5 -2.658 -0.551 -1.478
O6 -3.453 -1.300 -1.877
C7 -0.673 -0.154 -0.147
C8 0.303 0.739 0.294
C9 1.332 0.307 1.129
C10 1.424 -1.015 1.545
C11 2.527 -1.479 2.453
C12 0.446 -1.907 1.097
C13 -0.582 -1.488 0.270
H14 0.748 2.892 -3.778
H15 -2.894 1.901 -1.901
H16 -1.911 2.381 -0.539
H17 0.283 1.771 -0.023
H18 2.079 1.020 1.453
H19 3.021 -2.362 2.049
H20 3.277 -0.701 2.586
H21 2.139 -1.741 3.437
H22 0.490 -2.945 1.402
H23 -1.324 -2.209 -0.055

**O=C1C[C@H](C(F)F)N1**

Bonds of each atom but hydrogen, with their lengths:
O1: C2 1.197
C2: O1 1.197, C3 1.539, N8 1.377
C3: C2 1.539, C4 1.545, H9 1.084, H10 1.087
C4: C3 1.545, C5 1.504, N8 1.458, H11 1.090
C5: C4 1.504, F6 1.359, F7 1.355, H12 1.090
F6: C5 1.359
F7: C5 1.355
N8: C2 1.377, C4 1.458, H13 1.006

Angles: O1–C2–C3 136°, O1–C2–N8 133°, C3–C2–N8 91°, C2–C3–C4 86°, C3–C4–C5 115°, C3–C4–N8 88°, C5–C4–N8 113°, C4–C5–F6 110°, C4–C5–F7 109°, F6–C5–F7 107°, C2–N8–C4 95°

C4 [C@H]: H11, C5, N8 anticlockwise seen from C3

atom x y z
O1 1.122 -1.015 -2.468
C2 0.576 -0.690 -1.453
C3 -0.635 0.180 -1.073
C4 -0.347 -0.262 0.379
C5 0.029 0.846 1.324
F6 0.527 0.318 2.473
F7 -1.078 1.557 1.650
N8 0.808 -0.991 -0.130
H9 -1.577 -0.162 -1.487
H10 -0.501 1.241 -1.268
H11 -1.116 -0.883 0.839
H12 0.775 1.524 0.910
H13 1.418 -1.664 0.303

**C#CC(O)(O)CN(C)C**

Bonds of each atom but hydrogen, with their lengths:
C1: C2 1.204, H10 1.062
C2: C1 1.204, C3 1.474
C3: C2 1.474, O4 1.413, O5 1.393, C6 1.535
O4: C3 1.413, H11 0.961
O5: C3 1.393, H12 0.974
C6: C3 1.535, N7 1.456, H13 1.088, H14 1.095
N7: C6 1.456, C8 1.455, C9 1.458
C8: N7 1.455, H15 1.088, H16 1.099, H17 1.088
C9: N7 1.458, H18 1.085, H19 1.099, H20 1.090

Angles: C1–C2–C3 178°, C2–C3–O4 110°, C2–C3–O5 108°, C2–C3–C6 111°, O4–C3–O5 111°, O4–C3–C6 107°, O5–C3–C6 109°, C3–C6–N7 110°, C6–N7–C8 112°, C6–N7–C9 112°, C8–N7–C9 110°

atom x y z
C1 0.185 -3.634 0.924
C2 0.469 -2.505 0.616
C3 0.788 -1.105 0.285
O4 1.585 -0.536 1.303
O5 1.447 -1.085 -0.942
C6 -0.493 -0.264 0.191
N7 -0.227 0.970 -0.534
C8 -1.378 1.388 -1.320
C9 0.200 2.050 0.348
H10 -0.053 -4.635 1.186
H11 2.424 -1.005 1.292
H12 1.248 -0.197 -1.288
H13 -1.215 -0.851 -0.373
H14 -0.891 -0.093 1.197
H15 -1.119 2.279 -1.888
H16 -2.247 1.625 -0.690
H17 -1.656 0.601 -2.018
H18 1.059 1.733 0.930
H19 -0.604 2.348 1.035
H20 0.475 2.915 -0.255

**C#CCSSCC**

Bonds of each atom but hydrogen, with their lengths:
C1: C2 1.205, H8 1.061
C2: C1 1.205, C3 1.455
C3: C2 1.455, S4 1.826, H9 1.088, H10 1.091
S4: C3 1.826, S5 2.027
S5: S4 2.027, C6 1.820
C6: S5 1.820, C7 1.516, H11 1.087, H12 1.092
C7: C6 1.516, H13 1.091, H14 1.089, H15 1.088

Angles: C1–C2–C3 180°, C2–C3–S4 114°, C3–S4–S5 103°, S4–S5–C6 104°, S5–C6–C7 113°

atom x y z
C1 -1.077 -2.220 -1.056
C2 -0.643 -2.085 0.060
C3 -0.116 -1.922 1.406
S4 0.063 -0.182 1.929
S5 1.604 0.479 0.790
C6 0.790 1.131 -0.701
C7 -0.104 2.324 -0.428
H8 -1.461 -2.340 -2.038
H9 0.854 -2.405 1.503
H10 -0.794 -2.363 2.138
H11 0.249 0.316 -1.174
H12 1.631 1.400 -1.343
H13 -0.548 2.681 -1.358
H14 -0.911 2.046 0.249
H15 0.460 3.137 0.025